Computed geometry (gas phase, Å, at the energy minimum)

COC(=O)c1ccnc(N[C@]23CCCS[C@@H]2CNCC3)c1, C15H21N3O2S:

Rotational constants (GHz): 0.520, 0.150, 0.141

42
COC(=O)c1ccnc(N[C@]23CCCS[C@@H]2CNCC3)c1
H -4.093 1.218 0.966
C 1.547 0.212 1.031
C 1.569 -1.516 2.695
H 6.083 -0.342 2.997
O 4.134 0.946 1.891
H -2.215 -1.655 -2.278
H -2.382 1.672 1.007
C 2.197 -0.442 2.054
O 4.083 -0.679 3.437
H 0.623 -0.431 -4.458
H -2.687 0.655 -2.764
C 3.561 0.032 2.429
S -0.444 1.296 -3.272
H -1.433 2.811 -1.021
N -0.400 0.466 -0.330
C -1.567 -0.011 -1.071
H 2.025 1.045 0.533
H 2.049 -2.048 3.501
H 5.682 -0.932 4.635
H -2.515 3.064 -2.398
C 0.257 -0.222 0.657
H -3.785 3.084 -0.423
C -2.807 -0.073 -0.169
N -0.344 -1.253 1.254
C 0.312 -1.869 2.249
H -3.636 -0.462 -0.765
H 0.208 1.045 -0.892
H -2.613 -0.764 0.648
C -1.314 -1.379 -1.721
H 0.799 -1.165 -2.099
C 5.394 -0.262 3.833
C -3.189 1.296 0.363
H -1.184 -2.116 -0.929
H -1.123 -0.680 -4.428
N -3.461 2.188 -0.762
H -0.215 -2.697 2.706
C -1.857 1.038 -2.166
C -0.257 -0.421 -3.816
H 0.011 -2.403 -3.063
H 5.373 0.768 4.179
C -2.275 2.382 -1.583
C -0.111 -1.396 -2.657

COC(=O)c1ccncc1NC(=O)Nc1nnn[nH]1, C9H9N7O3:

Rotational constants (GHz): 0.743, 0.182, 0.146

28
COC(=O)c1ccncc1NC(=O)Nc1nnn[nH]1
C -0.010 -0.729 3.788
O 1.488 -3.246 0.951
C 2.031 -4.158 -0.016
H -0.176 0.882 -2.597
C -1.048 2.691 -2.807
N -0.961 2.770 -4.114
N -1.634 3.791 -2.330
O -1.210 2.472 -0.051
H 0.933 -2.531 3.109
C -0.701 1.570 -0.690
N -1.521 3.972 -4.429
N -0.556 0.453 3.488
C -0.611 0.821 2.213
H -1.055 1.778 1.997
H 2.853 -3.691 -0.550
C 0.999 -2.119 0.445
H 2.376 -5.009 0.558
N -0.595 1.627 -2.066
O 1.012 -1.881 -0.749
C -0.122 0.029 1.159
C 0.453 -1.212 1.486
H 0.224 -0.268 -0.809
H 1.262 -4.455 -0.724
C 0.500 -1.584 2.830
N -0.180 0.416 -0.178
H -1.840 4.014 -1.370
N -1.927 4.592 -3.379
H 0.016 -0.995 4.836

COC(=O)c1ccncc1NN, C7H9N3O2:

Rotational constants (GHz): 1.396, 0.755, 0.494

21
COC(=O)c1ccncc1NN
H -2.027 -0.020 -0.553
N -1.945 -0.525 0.317
H -3.529 0.263 1.238
H 2.508 1.455 -3.319
C 1.478 1.264 -3.042
C -0.704 -0.496 0.899
H -3.713 -1.289 0.740
C -0.515 -0.934 2.230
N 0.660 -0.989 2.833
N -3.067 -0.634 1.156
H 2.693 -0.666 2.663
C 1.747 -0.606 2.143
C 0.342 0.438 -1.182
H 1.024 0.542 -3.716
O -0.697 0.601 -1.792
H 2.571 0.157 0.322
O 1.534 0.737 -1.712
H -1.379 -1.244 2.797
H 0.898 2.183 -3.060
C 1.679 -0.153 0.843
C 0.442 -0.083 0.194

COC(=O)c1ccncc1S(=O)(=O)NC1CCCC1, C12H16N2O4S:

Rotational constants (GHz): 0.466, 0.271, 0.245

35
COC(=O)c1ccncc1S(=O)(=O)NC1CCCC1
H 2.093 -4.287 0.228
H 2.435 1.932 -1.310
O -2.157 0.737 -2.107
H 0.954 4.472 -0.498
C 1.222 -4.512 -0.382
H 2.680 4.183 -0.311
H 0.954 -5.558 -0.307
H 0.965 -0.097 -1.314
H -1.070 -2.995 2.373
C 1.580 2.611 -1.371
C -2.595 -1.476 2.369
O 0.079 -3.792 0.107
C -2.735 -0.116 0.549
C 0.321 1.867 -0.934
H 1.509 2.975 -2.394
C 0.201 -2.471 0.061
H -3.247 0.684 0.032
O 1.196 -1.894 -0.309
H -0.582 2.001 1.056
H 0.754 0.871 0.946
H 1.011 3.625 1.765
H -0.554 2.427 -1.260
H 1.418 -4.234 -1.413
C 1.704 3.701 -0.316
H 2.315 2.517 1.383
C -1.017 -1.789 0.597
S -1.178 -0.214 -1.697
H -2.991 -1.751 3.338
C 1.399 2.961 0.995
C -1.516 -2.173 1.834
O -0.937 -1.415 -2.429
C -1.648 -0.732 -0.063
N 0.237 0.559 -1.579
N -3.202 -0.464 1.750
C 0.400 1.847 0.611

COC(=O)c1ccnnc1CC(=O)c1cccc(SC)c1, C15H14N2O3S:

Rotational constants (GHz): 0.507, 0.145, 0.129

35
COC(=O)c1ccnnc1CC(=O)c1cccc(SC)c1
H -0.623 -0.709 2.284
S -2.850 -0.748 4.295
H 2.448 3.919 -0.642
H -2.885 -0.454 -1.330
C -1.118 -0.849 4.755
H -0.839 0.377 -2.128
H -0.575 0.042 4.448
C 1.821 1.489 -1.395
H 4.105 0.652 -2.637
H 4.288 -1.407 -4.073
C 1.008 -0.665 -2.435
C -1.591 -0.655 1.811
O 2.955 1.913 -0.832
N 2.357 -1.986 -3.778
H -0.950 -1.387 -2.193
O 0.761 2.053 -1.284
C -2.772 -0.656 2.542
C -2.845 -0.511 -0.253
H -1.107 -0.917 5.840
H -4.919 -0.578 2.429
H 2.104 2.910 0.774
C -0.321 -0.581 -0.307
N 1.184 -1.749 -3.193
C 3.262 -0.005 -2.785
H -0.651 -1.738 4.338
H 3.797 3.304 0.357
C 2.041 0.258 -2.205
O 0.730 -0.600 0.302
C 3.364 -1.147 -3.576
C -3.996 -0.579 1.863
C -1.627 -0.583 0.415
C -0.354 -0.551 -1.826
H -4.980 -0.449 -0.028
C -4.029 -0.507 0.482
C 2.808 3.095 -0.033

COC(=O)c1ccnnc1NCc1nccc(C(=O)O)n1, C12H11N5O4:

Rotational constants (GHz): 0.479, 0.197, 0.140

32
COC(=O)c1ccnnc1NCc1nccc(C(=O)O)n1
O -2.075 1.962 -2.358
C 1.210 1.441 -0.815
N 2.313 -1.923 2.472
C 1.805 -2.952 3.148
O -1.546 0.460 -0.788
H 2.087 4.183 -3.212
O -2.372 -2.157 1.050
H -3.970 2.023 -3.036
N 1.008 0.471 0.090
H 0.087 0.066 0.139
H -0.290 3.356 -3.154
C -3.416 1.454 -2.299
H -1.745 -1.491 0.722
O -2.286 -3.863 2.479
C 1.779 3.394 -2.543
C 0.147 1.926 -1.626
H 2.872 -0.484 0.255
H -3.829 1.603 -1.305
C 1.479 -1.281 1.651
N 2.737 2.895 -1.768
C 0.464 2.936 -2.507
C 0.480 -3.357 3.022
C -1.217 1.365 -1.530
N 2.462 1.927 -0.908
H 2.484 -3.469 3.812
C -1.746 -2.950 1.917
H 0.063 -4.190 3.564
C -0.294 -2.619 2.147
N 0.196 -1.584 1.462
C 2.050 -0.124 0.878
H 2.491 0.588 1.579
H -3.428 0.395 -2.538